## Tautomeric equilibria, computed (isolated molecules, 298.15 K, machine-learned potential, ±0.5 kcal/mol)

tautomer A: tautomer B; ΔH (A to B) (kcal/mol); ΔG (A to B) (kcal/mol)
N=C(O)C(CCCl)CC1CC1: NC(=O)C(CCCl)CC1CC1; -14.5; -14.7
NC(O)=C(CCCl)CC1CC1: NC(=O)C(CCCl)CC1CC1; -24.1; -24.6
NC(O)=C(CCCl)Cc1ccccc1: NC(=O)C(CCCl)Cc1ccccc1; -24.2; -24.8
N=C(O)C(CCCl)Cc1ccccc1: NC(=O)C(CCCl)Cc1ccccc1; -13.0; -13.4
N=C(O)C(CS)CCCc1ccccc1: NC(=O)C(CS)CCCc1ccccc1; -12.7; -14.1
NC(O)=C(CS)CCCc1ccccc1: NC(=O)C(CS)CCCc1ccccc1; -21.5; -22.0
NC(O)=CC(Br)CCBr: NC(=O)CC(Br)CCBr; -19.8; -19.5
N=C(O)CC(Br)CCBr: NC(=O)CC(Br)CCBr; -12.2; -12.0
NC(O)=CC(Cl)CCC(F)(F)F: NC(=O)CC(Cl)CCC(F)(F)F; -22.5; -23.6
N=C(O)CC(Cl)CCC(F)(F)F: NC(=O)CC(Cl)CCC(F)(F)F; -12.3; -12.8
NC(O)=CC(O)CCBr: NC(=O)CC(O)CCBr; -23.5; -23.8
N=C(O)CC(O)CCBr: NC(=O)CC(O)CCBr; -14.2; -15.3